## Isomers, calculated (isolated molecules, 298.15 K)

### C12H10ClN3O2 (±0.8 kcal/mol)

isomer: enthalpy above the lowest of these (kcal/mol)
CCC(=O)c1cc(Cl)c(C(C)=O)c2cnnnc12: 52.4
O=C(CC(=O)c1ccccc1)Nc1c[nH]nc1Cl: 10.6
O=C(Nc1ncccn1)c1ccc(Cl)cc1CO: 0.0

### C10H18 (±0.2 kcal/mol)

C=C[C@H]1CCC[C@H](CC)C1: 1.8
C=C[C@H]1CCC[C@@H](CC)C1: 0.0